**Computed bond strengths (gas phase, 298.15 K, some bonds left out, ±1.9 kJ/mol)**

CCN(C)N=O

bond: radicals formed, bond dissociation enthalpy (kJ/mol)
C-H: [CH2]CN(C)N=O + [H], 427.4
C-H: C[CH]N(C)N=O + [H], 370.9
C-C: [CH3] + [CH2]N(C)N=O, 332.5
C-N: [CH2]C + C[N]N=O, 289.2
C-N: CC[N]N=O + [CH3], 285.9
N-N: CC[N]C + [N]=O, 192.0

CN(CB(O)O)N=O

B-O: CN(C[B]O)N=O + [OH], 630.6
O-H: CN(CB([O])O)N=O + [H], 482.1
C-B: [CH2]N(C)N=O + O[B]O, 397.0
C-H: [CH2]N(CB(O)O)N=O + [H], 377.1
C-H: CN([CH]B(O)O)N=O + [H], 361.5
C-N: [CH3] + O=N[N]CB(O)O, 293.9
C-N: C[N]N=O + [CH2]B(O)O, 279.9
N-N: C[N]CB(O)O + [N]=O, 193.2

CN(CBr)N=O

C-H: CN([CH]Br)N=O + [H], 387.6
C-H: [CH2]N(CBr)N=O + [H], 386.9
C-N: [CH3] + O=N[N]CBr, 298.7
C-N: C[N]N=O + [CH2]Br, 286.8
C-Br: [CH2]N(C)N=O + [Br], 249.0
N-N: C[N]CBr + [N]=O, 188.9

CN(CC1CC1)N=O

C-H: CN(CC1[CH]C1)N=O + [H], 456.3
C-H: CN(C[C]1CC1)N=O + [H], 447.9
C-H: [CH2]N(CC1CC1)N=O + [H], 374.9
C-H: CN([CH]C1CC1)N=O + [H], 374.1
C-C: [CH2]N(C)N=O + [CH]1CC1, 369.4
C-N: [CH3] + O=N[N]CC1CC1, 286.8
C-N: C[N]N=O + [CH2]C1CC1, 279.7
N-N: C[N]CC1CC1 + [N]=O, 192.6

CN(CC1CCC1)N=O

C-H: CN(CC1[CH]CC1)N=O + [H], 418.4
C-H: CN(CC1C[CH]C1)N=O + [H], 416.7
C-H: CN(C[C]1CCC1)N=O + [H], 413.3
C-H: [CH2]N(CC1CCC1)N=O + [H], 375.0
C-H: CN([CH]C1CCC1)N=O + [H], 369.4
C-C: [CH2]N(C)N=O + [CH]1CCC1, 335.3
C-N: C[N]N=O + [CH2]C1CCC1, 287.6
C-N: [CH3] + O=N[N]CC1CCC1, 287.2
N-N: C[N]CC1CCC1 + [N]=O, 192.0

CN(CC1CO1)N=O

C-H: CN(CC1[CH]O1)N=O + [H], 436.8
C-H: CN(C[C]1CO1)N=O + [H], 429.7
C-H: CN([CH]C1CO1)N=O + [H], 380.1
C-H: [CH2]N(CC1CO1)N=O + [H], 376.7
C-C: [CH2]N(C)N=O + [CH]1CO1, 357.8
C-N: [CH3] + O=N[N]CC1CO1, 293.4
C-N: C[N]N=O + [CH2]C1CO1, 280.6
N-N: C[N]CC1CO1 + [N]=O, 194.5